Geometry of O=C(CC(F)F)SCC1CC1, C7H10F2OS, calculated (gas phase, Å, at the energy minimum):

Rotational constants (GHz): 2.439, 0.396, 0.377

21
O=C(CC(F)F)SCC1CC1
O -0.052 -1.101 0.843
C -0.493 -1.083 -0.283
C -0.536 -2.325 -1.148
C -0.999 -3.514 -0.346
F -2.312 -3.366 -0.030
F -0.894 -4.637 -1.102
S -1.123 0.347 -1.092
C -0.798 1.608 0.167
C 0.504 2.323 -0.040
C 1.190 2.918 1.159
C 1.771 1.708 0.479
H -1.188 -2.198 -2.011
H 0.478 -2.517 -1.500
H -0.442 -3.659 0.576
H -1.644 2.292 0.124
H -0.812 1.090 1.126
H 0.581 2.880 -0.964
H 0.723 2.771 2.121
H 1.693 3.865 1.036
H 1.683 0.760 0.988
H 2.670 1.840 -0.104